# Conformers (computed, gas phase, atoms numbered as in the SMILES, hydrogens last, from a machine-learned potential, ±0.004 eV)

## O=C(O[C@H]1CC[C@@H]2CCC[C@H]2C1)c1nnsn1

| conformer | shape | relative energy (eV) |
| --- | --- | --- |
| 1 | O1-C2-O3-C4 2°; C2-O3-C4-C5 82°; O1-C2-C13-N14 -178°; O3 on C4 equatorial; C8 on C7 equatorial; C10 on C11 equatorial | 0.000 |
| 2 | O1-C2-O3-C4 -1°; C2-O3-C4-C5 156°; O1-C2-C13-N14 -175°; O3 on C4 equatorial; C8 on C7 equatorial; C10 on C11 equatorial | 0.000 |
| 3 | O1-C2-O3-C4 1°; C2-O3-C4-C5 83°; O1-C2-C13-N14 4°; O3 on C4 equatorial; C8 on C7 equatorial; C10 on C11 equatorial | 0.002 |
| 4 | O1-C2-O3-C4 -1°; C2-O3-C4-C5 157°; O1-C2-C13-N14 4°; O3 on C4 equatorial; C8 on C7 equatorial; C10 on C11 equatorial | 0.003 |

## O=C(O[C@H]1CC[C@@H]2CCC[C@@H]2C1)c1nnsn1

| conformer | shape | relative energy (eV) |
| --- | --- | --- |
| 1 | O1-C2-O3-C4 -1°; C2-O3-C4-C5 156°; O1-C2-C13-N14 180°; O3 on C4 equatorial; C8 on C7 equatorial; C10 on C11 axial | 0.000 |
| 2 | O1-C2-O3-C4 -4°; C2-O3-C4-C5 162°; O1-C2-C13-N14 170° | 0.103 |
| 3 | O1-C2-O3-C4 1°; C2-O3-C4-C5 74°; O1-C2-C13-N14 -177° | 0.109 |
| 4 | O1-C2-O3-C4 1°; C2-O3-C4-C5 74°; O1-C2-C13-N14 3° | 0.114 |
| 5 | O1-C2-O3-C4 -1°; C2-O3-C4-C5 156°; O1-C2-C13-N14 178° | 0.121 |

## O=C(O[C@H]1CC[C@H]2CCCC[C@@H]21)[C@H]1CCO[C@H](F)[C@@H]1O

| conformer | shape | relative energy (eV) |
| --- | --- | --- |
| 1 | O1-C2-O3-C4 -3°; C2-O3-C4-C5 148°; O1-C2-C13-C14 -129°; C17-C19-O20-H43 175°; C6 on C7 equatorial; C4 on C12 equatorial; C2 on C13 equatorial; F18 on C17 axial; O20 on C19 equatorial; hydrogen bond O20-H···O1 2.09 Å | 0.000 |
| 2 | O1-C2-O3-C4 -5°; C2-O3-C4-C5 151°; O1-C2-C13-C14 -53°; C17-C19-O20-H43 -56°; C6 on C7 equatorial; C4 on C12 equatorial; C2 on C13 equatorial; F18 on C17 axial; O20 on C19 equatorial | 0.004 |
| 3 | O1-C2-O3-C4 1°; C2-O3-C4-C5 147°; O1-C2-C13-C14 103°; C17-C19-O20-H43 -55°; C6 on C7 equatorial; C4 on C12 equatorial; C2 on C13 equatorial; F18 on C17 axial; O20 on C19 equatorial | 0.043 |
| 4 | O1-C2-O3-C4 1°; C2-O3-C4-C5 74°; O1-C2-C13-C14 -131°; C17-C19-O20-H43 43° | 0.181 |
| 5 | O1-C2-O3-C4 0°; C2-O3-C4-C5 74°; O1-C2-C13-C14 -126°; C17-C19-O20-H43 174°; hydrogen bond O20-H···O1 2.12 Å | 0.238 |

## O=C(O[C@H]1CC[C@H]2CCCC[C@@H]21)[C@@H]1CCO[C@H](F)[C@H]1O

| conformer | shape | relative energy (eV) |
| --- | --- | --- |
| 1 | O1-C2-O3-C4 0°; C2-O3-C4-C5 74°; O1-C2-C13-C14 140°; C17-C19-O20-H43 -176°; hydrogen bond O20-H···O1 2.16 Å | 0.000 |
| 2 | O1-C2-O3-C4 -4°; C2-O3-C4-C5 79°; O1-C2-C13-C14 -179°; C17-C19-O20-H43 -160°; C6 on C7 equatorial; C4 on C12 equatorial; C2 on C13 axial; F18 on C17 axial; O20 on C19 axial | 0.004 |
| 3 | O1-C2-O3-C4 -1°; C2-O3-C4-C5 146°; O1-C2-C13-C14 -15°; C17-C19-O20-H43 175° | 0.055 |
| 4 | O1-C2-O3-C4 -1°; C2-O3-C4-C5 75°; O1-C2-C13-C14 -72°; C17-C19-O20-H43 -171° | 0.068 |
| 5 | O1-C2-O3-C4 -1°; C2-O3-C4-C5 74°; O1-C2-C13-C14 93°; C17-C19-O20-H43 -87° | 0.093 |